**Calculated bond dissociation enthalpy by substituent (gas phase, 298.15 K, machine-learned potential, ±3 kJ/mol)**

{"substituent": "trimethylsilyl", "molecule": "C[Si](C)(C)C(O)CC1CCC1", "product": "C[Si](C)(C)C(O)[CH]C1CCC1 + [H]", "bond_dissociation_enthalpy_kj_per_mol": 399.2}
{"substituent": "tert-butyl", "molecule": "CC(C)(C)C(O)CC1CCC1", "product": "CC(C)(C)C(O)[CH]C1CCC1 + [H]", "bond_dissociation_enthalpy_kj_per_mol": 407.5}
{"substituent": "2-hydroxyethyl", "molecule": "OCCC(O)CC1CCC1", "product": "OCCC(O)[CH]C1CCC1 + [H]", "bond_dissociation_enthalpy_kj_per_mol": 411.6}
{"substituent": "H", "molecule": "(2-hydroxyethyl)cyclobutane (OCCC1CCC1)", "product": "OC[CH]C1CCC1 + [H]", "bond_dissociation_enthalpy_kj_per_mol": 412.9}
{"substituent": "allyl", "molecule": "C=CCC(O)CC1CCC1", "product": "C=CCC(O)[CH]C1CCC1 + [H]", "bond_dissociation_enthalpy_kj_per_mol": 413.6}
{"substituent": "4-methoxyphenyl", "molecule": "COc1ccc(C(O)CC2CCC2)cc1", "product": "COc1ccc(C(O)[CH]C2CCC2)cc1 + [H]", "bond_dissociation_enthalpy_kj_per_mol": 415.3}
{"substituent": "amino", "molecule": "NC(O)CC1CCC1", "product": "NC(O)[CH]C1CCC1 + [H]", "bond_dissociation_enthalpy_kj_per_mol": 416.6}